Proton affinities (computed, gas phase, 298.15 K, ±0.019 eV)

**CSCC1CO1**

{"ion_formed": "C[SH+]CC1CO1", "atom": "S", "proton_affinity_ev": 8.732}
{"ion_formed": "CSCC1C[OH+]1", "atom": "O", "proton_affinity_ev": 8.610}

**CCCNCC(C)C**

{"ion_formed": "CCC[NH2+]CC(C)C", "atom": "N", "proton_affinity_ev": 10.005}

**NC1CCN(Cl)C1**

{"ion_formed": "[NH3+]C1CCN(Cl)C1", "atom": "N", "proton_affinity_ev": 9.498}
{"ion_formed": "NC1CC[NH+](Cl)C1", "atom": "N", "proton_affinity_ev": 9.492}

**NC(=O)CC=CBr**

{"ion_formed": "NC(=[OH+])CC=CBr", "atom": "O", "proton_affinity_ev": 9.156}

**C1NC2CCC2N1**

{"ion_formed": "C1NC2CCC2[NH2+]1", "atom": "N", "proton_affinity_ev": 9.805}

**Nc1[nH]ncc1O**

{"ion_formed": "Nc1[nH][nH+]cc1O", "atom": "N", "proton_affinity_ev": 9.689}
{"ion_formed": "[NH3+]c1[nH]ncc1O", "atom": "N", "proton_affinity_ev": 8.730}
{"ion_formed": "Nc1[nH]ncc1[OH2+]", "atom": "O", "proton_affinity_ev": 7.789}

**CSCSSC**

{"ion_formed": "CSSC[SH+]C", "atom": "S", "proton_affinity_ev": 8.784}
{"ion_formed": "CSCS[SH+]C", "atom": "S", "proton_affinity_ev": 8.468}
{"ion_formed": "CSC[SH+]SC", "atom": "S", "proton_affinity_ev": 8.398}